**Isomers, calculated (gas phase, 298.15 K, ±0.02 eV)**

C7H7NS:

| isomer | ΔH relative to the lowest isomer listed (eV) |
| --- | --- |
| C[C@H](C#N)c1cccs1 | 0.103 |
| Cc1ccc(CC#N)s1 | 0.046 |
| CCc1ccc(C#N)s1 | 0.000 |

C10H17N3O4:

| isomer | ΔH relative to the lowest isomer listed (eV) |
| --- | --- |
| O=[N+]([O-])[C@]12CCC[C@@H](/C=N/O)[C@H]1[C@H](NO)CC2 | 5.014 |
| COC(=O)[C@H]1NCN[C@H]1C(=O)N[C@H]1CCOC1 | 0.000 |